## Heats of reaction, computed (isolated molecules, 298.15 K, machine-learned potential, ±0.6 kcal/mol)

reaction: type, reaction enthalpy (kcal/mol), ΔG (kcal/mol)
- O=C(OCCl)C(O)c1ccccc1 + O[N+](=O)[O-] = O=C(OCCl)C(O)c1cccc([N+](=O)[O-])c1 + O: nitration of the aromatic ring with nitric acid, -30.0, -28.0
- O=C(OCCl)C(O)c1ccccc1 + ClCl = O=C(OCCl)C(O)c1ccc(Cl)cc1 + Cl: chlorination of the aromatic ring, -29.2, -28.5
- O=C(OCF)C(O)C1CC1 + [H][H] = CCCC(O)C(=O)OCF: opening of the three-membered ring with hydrogen, -36.1, -28.6
- O=C(OCF)C(O)C1CC1 + [H][H] = CC(C)C(O)C(=O)OCF: opening of the three-membered ring with hydrogen, -38.3, -30.3
- O=C(OCF)C(O)O + C = CC(=O)OCF + OCO: exchange of groups with methane, 1.5, -0.4
- O=C(OCF)C(O)O + ClCl = O=C(OC(F)Cl)C(O)O + Cl: chlorination of a saturated carbon, -27.8, -27.1
- O=C(OCF)C(O)[N+](=O)[O-] + C = CC(O)[N+](=O)[O-] + O=COCF: exchange of groups with methane, 0.2, -1.9
- O=C(OCF)C(O)[N+](=O)[O-] = O=C(OCF)C(=O)[N+](=O)[O-] + [H][H]: loss of hydrogen from the alcohol, 29.6, 20.5
- O=C(OCO)C(O)C(F)(F)F + ClCl = O=C(OCO)C(O)(Cl)C(F)(F)F + Cl: chlorination of a saturated carbon, -25.9, -25.0
- O=C(OCO)C(O)C(F)(F)F + C = CC(O)C(=O)OCO + FC(F)F: exchange of groups with methane, 1.9, -0.1
- O=C(OCO)C(O)CO = C=C(O)C(=O)OCO + O: loss of water, 3.6, -7.1
- O=C(OCO)C(O)CO + O = O=C(O)C(O)CO + OCO: hydrolysis of the C(=O)-O bond, 2.6, 1.6
- O=C(OCO)C(O)Cc1ccccc1 + O = O=C(O)C(O)Cc1ccccc1 + OCO: hydrolysis of the C(=O)-O bond, 4.3, 2.7
- O=C(OCO)C(O)Cc1ccccc1 + ClCl = O=C(OCO)C(O)Cc1cccc(Cl)c1 + Cl: chlorination of the aromatic ring, -27.8, -27.2
- O=C(OCO)C(O)Cl = O=COC(=O)C(O)Cl + [H][H]: loss of hydrogen from the alcohol, 16.5, 7.1
- O=C(OCO)C(O)Cl + ClCl = O=C(OC(O)Cl)C(O)Cl + Cl: chlorination of a saturated carbon, -28.6, -27.9